Electron affinities of radicals, calculated (gas phase, 298.15 K, from a machine-learned potential, ±0.5 kcal/mol):

| radical | anion | electron affinity (kcal/mol) |
| --- | --- | --- |
| CC(C[S])CN(C)C | CC(C[S-])CN(C)C | 44.4 |